One bond to hydrogen stretched or pressed: computed positions (Å) and forces (kcal/mol/Å, ±0.2); atoms in the order of the SMILES, hydrogens last

| molecule | bond | relaxed length (Å) | length (Å) | force on H, away from its neighbour (kcal/mol/Å) | energy above the relaxed shape (kcal/mol) |
| --- | --- | --- | --- | --- | --- |
| O=C(O)N(CF)c1ccncc1 | C8–H16 | 1.077 | 1.292 | -99.9 | 13.2 |

# O=C(O)N(CF)c1ccncc1

| atom | x (Å) | y (Å) | z (Å) | Fx (kcal/mol/Å) | Fy (kcal/mol/Å) | Fz (kcal/mol/Å) |
| --- | --- | --- | --- | --- | --- | --- |
| O1 | 0.466 | -2.301 | 1.167 | -0.3 | -1.8 | -0.3 |
| C2 | -0.591 | -1.873 | 0.786 | -0.3 | -0.2 | -0.3 |
| O3 | -1.741 | -2.576 | 0.857 | 0.1 | 0.2 | 0.1 |
| N4 | -0.803 | -0.626 | 0.234 | 0.2 | 0.6 | -0.3 |
| C5 | -2.076 | -0.273 | -0.302 | 0.2 | 0.5 | -0.4 |
| F6 | -2.207 | -0.700 | -1.616 | -0.1 | 0.0 | 0.0 |
| C7 | 0.293 | 0.248 | 0.001 | -0.7 | -3.7 | 4.6 |
| C8 | 1.326 | 0.398 | 0.922 | 2.2 | -48.2 | 76.9 |
| C9 | 2.326 | 1.317 | 0.640 | 2.8 | -0.9 | 4.5 |
| N10 | 2.368 | 2.079 | -0.456 | -1.0 | -1.0 | -0.4 |
| C11 | 1.371 | 1.917 | -1.326 | 0.1 | 0.6 | -0.4 |
| C12 | 0.324 | 1.022 | -1.155 | 0.4 | 0.5 | -0.5 |
| H13 | -1.492 | -3.422 | 1.245 | -0.1 | 0.0 | 0.1 |
| H14 | -2.865 | -0.740 | 0.271 | -0.4 | -0.2 | 0.2 |
| H15 | -2.166 | 0.809 | -0.304 | 0.0 | -0.4 | 0.1 |
| H16 | 1.362 | -0.300 | 2.009 | -2.9 | 54.2 | -83.9 |
| H17 | 3.138 | 1.452 | 1.344 | -0.4 | 0.1 | -0.4 |
| H18 | 1.411 | 2.530 | -2.217 | 0.0 | -0.1 | 0.0 |
| H19 | -0.435 | 0.921 | -1.918 | 0.2 | -0.1 | 0.5 |